Geometry and vibrations of CC#C/C=C\[C@@H]1C[C@H]1CC(=O)O, C10H12O2, calculated (isolated molecules, Å, at the energy minimum)

Vibrational wavenumbers, cm⁻¹: 37, 55, 74, 79, 97, 116, 158, 184, 253, 279, 328, 351, 391, 413, 450, 550, 574, 607, 653, 734, 754, 789, 814, 836, 894, 908, 976, 985, 993, 1048, 1057, 1063, 1080, 1111, 1117, 1134, 1164, 1200, 1231, 1253, 1270, 1316, 1352, 1391, 1418, 1426, 1456, 1483, 1490, 1498, 1511, 1670, 1811, 2291, 3045, 3065, 3116, 3129, 3132, 3137, 3140, 3149, 3170, 3185, 3232, 3769
Zero-point energy: 5.359 eV
Entropy at 298.15 K (vibrations below 60 cm^-1 counted as 60): 473.7 J/(mol K)
Rotational constants (GHz): 1.016, 0.883, 0.565

24
CC#C/C=C\[C@@H]1C[C@H]1CC(=O)O C10H12O2
C -2.733 -2.027 -0.281
C -2.038 -0.883 -0.862
C -1.444 0.059 -1.335
C -0.811 1.172 -1.963
C 0.317 1.775 -1.553
C 1.144 1.401 -0.384
C 2.504 0.778 -0.601
C 1.385 -0.029 -0.007
C 1.437 -0.403 1.456
C 0.046 -0.553 2.007
O -0.546 -1.593 2.145
O -0.502 0.639 2.317
H -3.787 -1.798 -0.130
H -2.667 -2.889 -0.942
H -2.290 -2.289 0.678
H -1.304 1.559 -2.846
H 0.657 2.630 -2.125
H 1.093 2.097 0.446
H 2.791 0.555 -1.618
H 3.310 1.086 0.050
H 0.936 -0.771 -0.651
H 1.957 0.376 2.013
H 1.956 -1.349 1.594
H -1.411 0.458 2.589